Castle cut from potassium bromide, K35Br35, heated, 1.5 ps at each temperature, computed

| temperature (K) | bonds left from before heating | pieces | outcome |
| --- | --- | --- | --- |
| 300 | 100% | 1 | bends but holds |
| 700 | 98% | 1 | bends but holds |
| 1100 | 86% | 1 | bends but holds |
| 1600 | 68% | 1 | loses its order |
| 2200 | 42% | 1 | loses its order |

---

Letter cut from table salt, Na17Cl17

Root-mean-square spreads of the atoms along three axes (Å): as cut 4.3 × 3.5 × 1.3, relaxed 3.6 × 2.5 × 1.7

Energy released: 12.0 eV, ±2%

---

Six-legged bug cut from copper chloride, Cu20Cl20

Root-mean-square spreads of the atoms along three axes (Å): as cut 4.3 × 3.4 × 1.8, relaxed 3.7 × 2.5 × 1.7

Energy released: 23.4 eV, ±2%

---

Windmill cut from silver chloride, Ag22Cl22

Root-mean-square spreads of the atoms along three axes (Å): as cut 5.3 × 4.0 × 1.3, relaxed 3.1 × 2.8 × 2.0

Energy released: 17.8 eV, ±2%

As cut (Å):
Ag -8.10 0.00 -2.72
Ag -8.11 2.69 -5.41
Cl -8.07 2.69 -2.73
Cl -5.42 -0.02 -2.68
Ag -5.42 2.71 -2.68
Cl -2.74 0.00 -10.81
Ag -2.70 -0.02 -8.12
Cl -2.73 0.00 -5.38
Ag -2.71 0.02 -2.68
Cl -2.68 -0.01 -0.01
Ag -2.69 0.00 2.68
Cl -2.70 -0.02 5.39
Ag -2.71 0.02 8.10
Cl -2.72 2.69 -2.69
Ag -2.69 2.68 5.43
Cl -2.71 2.72 8.11
Cl 0.01 -0.01 -13.51
Ag -0.04 -0.00 -10.83
Cl 0.00 0.02 -8.11
Ag 0.03 0.03 -5.37
Cl 0.00 0.02 -2.70
Ag -0.01 0.02 -0.01
Cl 0.01 -0.01 2.70
Cl 0.02 2.66 -10.83
Ag 0.01 2.72 -8.10
Cl -0.01 2.73 -5.43
Ag -0.02 2.71 -2.68
Cl -0.01 2.73 -0.00
Ag -0.04 2.67 2.68
Cl 2.71 -0.02 -10.81
Ag 2.71 0.02 -8.10
Cl 2.73 -0.01 -5.39
Ag 2.71 0.02 -2.72
Cl 2.71 0.03 0.03
Ag 2.70 2.68 -10.78
Cl 2.70 2.67 -8.08
Ag 2.67 2.71 -5.43
Ag 2.70 2.67 0.00
Ag 5.39 0.02 -0.02
Cl 5.41 2.70 -0.01
Cl 8.08 -0.01 -0.02
Ag 8.13 0.02 2.72
Ag 8.11 2.71 0.01
Cl 8.13 2.73 2.69

Relaxed (Å):
Ag -4.54 0.22 -2.64
Ag -1.09 1.24 -3.34
Cl -5.62 2.11 -1.35
Cl -4.34 -2.28 -2.63
Ag -3.47 3.06 -2.03
Cl -1.07 -1.74 -5.26
Ag -1.90 2.88 -6.09
Cl -3.46 1.58 -4.63
Ag -1.84 -1.98 -2.65
Cl -1.88 0.44 -1.16
Ag -3.96 -1.68 -0.34
Cl -3.67 -0.89 1.87
Ag -4.39 1.12 0.57
Cl -1.46 4.27 -2.64
Ag -1.39 1.01 1.60
Cl -2.87 3.00 1.62
Cl -2.92 1.29 -8.40
Ag 0.80 -0.61 -6.54
Cl 3.01 -1.31 -5.07
Ag -2.23 -0.16 -6.63
Cl 0.38 -2.73 -1.93
Ag 1.21 -1.24 -0.11
Cl 0.79 -0.03 2.03
Cl -0.53 4.17 -7.64
Ag 1.72 3.57 -7.06
Cl 0.66 1.80 -4.95
Ag -1.29 3.74 -0.10
Cl 1.05 4.45 0.41
Ag 1.48 2.14 1.08
Cl 1.78 0.62 -8.44
Ag 3.60 0.93 -5.93
Cl 5.55 1.14 -3.69
Ag 1.18 -0.74 -3.36
Cl 1.78 1.18 -1.66
Ag -0.48 1.46 -8.45
Cl 4.03 3.27 -6.50
Ag 4.18 3.12 -3.77
Ag 1.01 3.44 -2.73
Ag 4.16 -0.58 -2.64
Cl 2.97 5.07 -2.95
Cl 3.81 -1.84 -0.55
Ag 4.08 0.41 0.20
Ag 3.50 3.85 -0.89
Cl 4.30 2.62 1.04